**Deprotonation enthalpies (computed, gas phase, 298.15 K, ±0.4 kcal/mol)**

**N#CC=CB(O)O**

ion formed: atom | deprotonation enthalpy (kcal/mol)
N#CC=CB([O-])O: O | 344.2

**N#CC=CC(N)=O**

N#CC=CC([NH-])=O: N | 343.3

**N#CC=CN**

N#CC=C[NH-]: N | 350.3